## Enthalpies of isomers, calculated (isolated molecules, 298.15 K)

### C9H14N2O (±0.2 kcal/mol)

isomer	relative enthalpy (kcal/mol)
C#CN1CCCCC[C@H]1/C=N/O	0.0
C#CN1CCCCC[C@H]1/C=N\O	0.1

### C14H25N3O5 (±0.3 kcal/mol)

isomer	relative enthalpy (kcal/mol)
CC(=O)N[C@]1(O)CN(C(C)C)C[C@H]2C[C@H](CCO)[C@]21[N+](=O)[O-]	0.0
CC(=O)N[C@]1(O)CN(C(C)C)C[C@H]2C[C@@H](CCO)[C@]21[N+](=O)[O-]	0.9
CC(=O)N[C@]1(O)CN(C(C)C)C[C@@H]2C[C@H](CCO)[C@]21[N+](=O)[O-]	8.0
CC(=O)N[C@]1(O)CN(C(C)C)C[C@H]2C[C@@H](CCO)[C@@]21[N+](=O)[O-]	9.2

### C7H16NO2P (±0.2 kcal/mol)

isomer	relative enthalpy (kcal/mol)
CO/C(CP(C)C)=N/CCO	0.0
CO/C(CP(C)C)=N\CCO	3.5

### C9H12O2S (±0.5 kcal/mol)

isomer	relative enthalpy (kcal/mol)
CC[C@H](Cc1cccs1)C(=O)O	0.0
CS(=O)(=O)CCc1ccccc1	15.2
CSC[C@H](CC=O)c1ccco1	35.1

### C6H8ClNO (±0.19 kcal/mol)

isomer	relative enthalpy (kcal/mol)
C=CCCC(=O)/N=C\Cl	0.0
C=CCCC(=O)/N=C/Cl	0.9

### C6H6N2 (±0.18 kcal/mol)

isomer	relative enthalpy (kcal/mol)
CC#C[C@H]1N[C@H]1C#N	0.0
CC#C[C@H]1N[C@@H]1C#N	0.4